# Calculated heats of reaction (gas phase, 298.15 K, from a machine-learned potential, ±0.6 kcal/mol)

reaction	reaction enthalpy (kcal/mol)
O=C(O)c1nc(S)co1 + nitric acid, O[N+](=O)[O-] → O=C(O)c1nc(S)c([N+](=O)[O-])o1 + water, O	-21.9
O=Cc1coc(Cl)n1 + hydrogen, [H][H] → OCc1coc(Cl)n1	-17.3
O=Cc1coc(Cl)n1 + water, O → OC(O)c1coc(Cl)n1	-5.2